## Conformers, calculated (isolated molecules, atoms numbered as in the SMILES, hydrogens last, ±0.1 kcal/mol)

### CNC[C@@H](C)O[C@@H]1CC[C@H](S(C)(=O)=O)OC[C@H]1S

| conformer | shape | ΔE (kcal/mol) |
| --- | --- | --- |
| 1 | C1-N2-C3-C4 -179°; N2-C3-C4-C5 -178°; C3-C4-O6-C7 115°; C4-O6-C7-C8 -160°; C9-C10-S11-C12 177° | 0.00 |
| 2 | C1-N2-C3-C4 174°; N2-C3-C4-C5 67°; C3-C4-O6-C7 86°; C4-O6-C7-C8 -148°; C9-C10-S11-C12 176° | 1.02 |
| 3 | C1-N2-C3-C4 85°; N2-C3-C4-C5 72°; C3-C4-O6-C7 86°; C4-O6-C7-C8 -148°; C9-C10-S11-C12 177° | 1.13 |
| 4 | C1-N2-C3-C4 -173°; N2-C3-C4-C5 -59°; C3-C4-O6-C7 85°; C4-O6-C7-C8 -148°; C9-C10-S11-C12 177° | 1.16 |
| 5 | C1-N2-C3-C4 82°; N2-C3-C4-C5 65°; C3-C4-O6-C7 -65°; C4-O6-C7-C8 -118°; C9-C10-S11-C12 177° | 3.66 |

### CNC[C@@H](C)O[C@H]1CC[C@@H](S(C)(=O)=O)OC[C@@H]1S

| conformer | shape | ΔE (kcal/mol) |
| --- | --- | --- |
| 1 | C1-N2-C3-C4 173°; N2-C3-C4-C5 66°; C3-C4-O6-C7 85°; C4-O6-C7-C8 85°; C9-C10-S11-C12 -178° | 0.00 |
| 2 | C1-N2-C3-C4 85°; N2-C3-C4-C5 73°; C3-C4-O6-C7 88°; C4-O6-C7-C8 86°; C9-C10-S11-C12 -177° | 0.19 |
| 3 | C1-N2-C3-C4 92°; N2-C3-C4-C5 179°; C3-C4-O6-C7 158°; C4-O6-C7-C8 150°; C9-C10-S11-C12 -177° | 1.73 |
| 4 | C1-N2-C3-C4 -180°; N2-C3-C4-C5 178°; C3-C4-O6-C7 -91°; C4-O6-C7-C8 69°; C9-C10-S11-C12 -176° | 2.82 |
| 5 | C1-N2-C3-C4 -177°; N2-C3-C4-C5 69°; C3-C4-O6-C7 86°; C4-O6-C7-C8 86°; C9-C10-S11-C12 74° | 3.69 |

### CC(C)CNc1cccc(O)c1

| conformer | shape | ΔE (kcal/mol) |
| --- | --- | --- |
| 1 | C1-C2-C4-N5 62°; C2-C4-N5-C6 65°; C4-N5-C6-C7 -162°; C9-C10-O11-H26 0° | 0.00 |
| 2 | C1-C2-C4-N5 62°; C2-C4-N5-C6 65°; C4-N5-C6-C7 23°; C9-C10-O11-H26 0° | 0.18 |
| 3 | C1-C2-C4-N5 63°; C2-C4-N5-C6 177°; C4-N5-C6-C7 -164°; C9-C10-O11-H26 0° | 0.29 |
| 4 | C1-C2-C4-N5 -173°; C2-C4-N5-C6 176°; C4-N5-C6-C7 20°; C9-C10-O11-H26 0° | 0.49 |
| 5 | C1-C2-C4-N5 64°; C2-C4-N5-C6 90°; C4-N5-C6-C7 -15°; C9-C10-O11-H26 0° | 0.54 |

### C=Cc1ccnc(/C=C(/[C@@H]2CCCN2)P(C)C)c1C#CC1CSC1

| conformer | shape | ΔE (kcal/mol) |
| --- | --- | --- |
| 1 | C1-C2-C3-C4 12°; N6-C7-C8-C9 16°; C8-C9-C10-C11 104°; C8-C9-P15-C16 160° | 0.00 |
| 2 | C1-C2-C3-C4 -2°; N6-C7-C8-C9 31°; C8-C9-C10-C11 111°; C8-C9-P15-C16 -97° | 0.04 |
| 3 | C1-C2-C3-C4 16°; N6-C7-C8-C9 -28°; C8-C9-C10-C11 5°; C8-C9-P15-C16 96° | 1.97 |
| 4 | C1-C2-C3-C4 -19°; N6-C7-C8-C9 -104°; C8-C9-C10-C11 6°; C8-C9-P15-C16 -164° | 2.33 |
| 5 | C1-C2-C3-C4 -19°; N6-C7-C8-C9 102°; C8-C9-C10-C11 -6°; C8-C9-P15-C16 -145° | 2.54 |

### C=Cc1ccnc(/C=C(\[C@@H]2CCCN2)P(C)C)c1C#CC1CSC1

| conformer | shape | ΔE (kcal/mol) |
| --- | --- | --- |
| 1 | C1-C2-C3-C4 18°; N6-C7-C8-C9 25°; C8-C9-C10-C11 -94°; C8-C9-P15-C16 -100° | 0.00 |
| 2 | C1-C2-C3-C4 20°; N6-C7-C8-C9 29°; C8-C9-C10-C11 51°; C8-C9-P15-C16 14°; hydrogen bond N14-H···N6 2.17 Å | 0.57 |
| 3 | C1-C2-C3-C4 21°; N6-C7-C8-C9 18°; C8-C9-C10-C11 -86°; C8-C9-P15-C16 -97° | 0.94 |
| 4 | C1-C2-C3-C4 -18°; N6-C7-C8-C9 24°; C8-C9-C10-C11 -92°; C8-C9-P15-C16 11° | 1.67 |
| 5 | C1-C2-C3-C4 -156°; N6-C7-C8-C9 -35°; C8-C9-C10-C11 -150°; C8-C9-P15-C16 -16° | 1.83 |

### N#C/C=C\[C@@H](C=O)CC#N

| conformer | shape | ΔE (kcal/mol) |
| --- | --- | --- |
| 1 | C3-C4-C5-C6 89°; C4-C5-C6-O7 121°; C4-C5-C8-C9 59° | 0.00 |
| 2 | C3-C4-C5-C6 153°; C4-C5-C6-O7 -6°; C4-C5-C8-C9 -58° | 1.08 |
| 3 | C3-C4-C5-C6 156°; C4-C5-C6-O7 6°; C4-C5-C8-C9 -180° | 1.30 |
| 4 | C3-C4-C5-C6 -49°; C4-C5-C6-O7 150°; C4-C5-C8-C9 60° | 1.79 |
| 5 | C3-C4-C5-C6 -60°; C4-C5-C6-O7 -13°; C4-C5-C8-C9 61° | 3.41 |